Calculated forces (±0.00018 hartree/bohr), one bond to hydrogen stretched or pressed. Atoms in the order of the SMILES, hydrogens last

molecule,bond,relaxed length (bohr),length (bohr),"force on H, away from its neighbour (hartree/bohr)",energy above the relaxed shape (hartree)
OB(O)/C=C(\O)C[C@@H]1CO1,C7–H16,2.064,2.270,-0.0503,0.0057
O=C(O)[C@@H](O)Cl,O3–H7,1.824,1.605,0.1723,0.0165
C1=C[C@@H]([C@H]2CO2)[C@H](c2ccncc2)CC1,C15–H29,2.062,1.897,0.0710,0.0054